Calculated reaction enthalpies from bond strengths (gas phase, 298.15 K, bond dissociation enthalpies in kcal/mol, ±0.5 kcal/mol)

CC(C)C=CC=N + ClCl (chlorine) -> CC(C=CC=N)CCl + Cl (hydrogen chloride): ΔH -27.3 kcal/mol
  broken: C-H in CC(C)C=CC=N 102.0, Cl-Cl in ClCl (chlorine) 57.8
  formed: C-Cl in CC(C=CC=N)CCl 84.1, H-Cl in Cl (hydrogen chloride) 103.0

COCCCCCc1ccccc1 + F (hydrogen fluoride) -> CF (fluoromethane) + OCCCCCc1ccccc1: ΔH 5.2 kcal/mol
  broken: C-O in COCCCCCc1ccccc1 83.7, F-H in F (hydrogen fluoride) 136.3
  formed: C-F in CF (fluoromethane) 110.3, O-H in OCCCCCc1ccccc1 104.5